**Dissociation curves, computed (gas phase, molecules kept rigid in the shapes that they have in contact, zero with the same shapes far apart, ±0.004 eV)**

N[C@@H]1C=N1 and pyrrole, c1cc[nH]c1, N···N

distance (Å): interaction energy (eV)
2.58: -0.169
2.78: -0.315
2.98: -0.348
3.18: -0.330
3.38: -0.292
3.68: -0.229
3.98: -0.174
4.48: -0.109
4.98: -0.068
5.98: -0.028
6.98: -0.014
8.98: -0.005

OC1=C[C@@H]1CF and chlorobenzene, Clc1ccccc1, C···Cl

3.53: -0.140
3.73: -0.229
3.93: -0.251
4.13: -0.239
4.33: -0.212
4.63: -0.167
4.93: -0.126
5.43: -0.076
5.93: -0.046
6.93: -0.017
7.93: -0.007
9.93: -0.001